Computed reaction energies (isolated molecules, 298.15 K, from a machine-learned potential, ±0.6 kcal/mol):

reaction	ΔH (kcal/mol)	Gibbs energy of reaction (kcal/mol)
C=Cc1nccc(F)n1 + ClCl (chlorine) = C=Cc1nc(F)cc(Cl)n1 + Cl (hydrogen chloride)	-29.9	-29.4
C=Cc1nccc(F)n1 + [H][H] (hydrogen) = CCc1nccc(F)n1	-28.5	-20.3
CC(=O)ON1CCC(Cl)CC1=O = CC(=O)ON1CCC=CC1=O + Cl (hydrogen chloride)	13.8	3.0
CC(=O)ON1CCC(Cl)CC1=O = CC(=O)ON1CC=CCC1=O + Cl (hydrogen chloride)	14.9	3.5
CC(=O)C(C)CCBr + ClCl (chlorine) = CC(=O)C(C)CC(Cl)Br + Cl (hydrogen chloride)	-26.6	-26.0
CC(=O)C(C)CCBr + CN (methylamine) = CN=C(C)C(C)CCBr + O (water)	-0.4	0.8